## Bond strengths of CCOc1cccc(S(C)(=O)=O)c1 (computed, isolated molecules, 298.15 K, from a machine-learned potential, ±2 kJ/mol)

bond: radicals formed, bond dissociation enthalpy (kJ/mol)
C-C: [CH3] + [CH2]Oc1cccc(S(C)(=O)=O)c1, 374.9
C-O: [CH2]C + CS(=O)(=O)c1cccc([O])c1, 294.5
C-O: CC[O] + CS(=O)(=O)c1c[c]ccc1, 432.1
C-S: CCOc1c[c]ccc1 + C[S](=O)=O, 348.8
C-S: CCOc1cccc([S](=O)=O)c1 + [CH3], 299.9
C-H: [CH2]COc1cccc(S(C)(=O)=O)c1 + [H], 430.7
C-H: C[CH]Oc1cccc(S(C)(=O)=O)c1 + [H], 404.4
C-H: CCOc1[c]ccc(S(C)(=O)=O)c1 + [H], 474.8
C-H: CCOc1c[c]cc(S(C)(=O)=O)c1 + [H], 473.0
C-H: CCOc1cc[c]c(S(C)(=O)=O)c1 + [H], 482.7
C-H: [CH2]S(=O)(=O)c1cccc(OCC)c1 + [H], 436.3
C-H: CCOc1[c]c(S(C)(=O)=O)ccc1 + [H], 478.8